Calculated conformers (isolated molecules, atoms numbered as in the SMILES, hydrogens last, machine-learned potential, ±0.004 eV)

COC/C=C/C(=O)Cc1ccc(C)cc1

| conformer | shape | relative energy (eV) |
| --- | --- | --- |
| 1 | C1-O2-C3-C4 -180°; O2-C3-C4-C5 0°; C4-C5-C6-O7 -4°; C5-C6-C8-C9 70°; C6-C8-C9-C10 64° | 0.000 |
| 2 | C1-O2-C3-C4 -64°; O2-C3-C4-C5 129°; C4-C5-C6-O7 -176°; C5-C6-C8-C9 68°; C6-C8-C9-C10 -126° | 0.005 |
| 3 | C1-O2-C3-C4 80°; O2-C3-C4-C5 9°; C4-C5-C6-O7 0°; C5-C6-C8-C9 -62°; C6-C8-C9-C10 112° | 0.010 |
| 4 | C1-O2-C3-C4 -80°; O2-C3-C4-C5 -8°; C4-C5-C6-O7 4°; C5-C6-C8-C9 59°; C6-C8-C9-C10 -112° | 0.011 |
| 5 | C1-O2-C3-C4 -180°; O2-C3-C4-C5 2°; C4-C5-C6-O7 -176°; C5-C6-C8-C9 -76°; C6-C8-C9-C10 -48° | 0.018 |

c1cc(CO[C@@]23CCC[C@@H]2[C@@H]2NCC[C@@H]2CS3)co1

| conformer | shape | relative energy (eV) |
| --- | --- | --- |
| 1 | C2-C3-C4-O5 -64°; C3-C4-O5-C6 171°; C4-O5-C6-C7 57° | 0.000 |
| 2 | C2-C3-C4-O5 62°; C3-C4-O5-C6 178°; C4-O5-C6-C7 59° | 0.000 |
| 3 | C2-C3-C4-O5 59°; C3-C4-O5-C6 168°; C4-O5-C6-C7 57° | 0.001 |
| 4 | C2-C3-C4-O5 60°; C3-C4-O5-C6 113°; C4-O5-C6-C7 65°; O5 on C6 axial; C7 on C6 equatorial; C9 on C10 axial; N12 on C11 equatorial; C14 on C15 axial | 0.020 |

c1cc(CO[C@@]23CCC[C@@H]2[C@@H]2NCC[C@H]2CS3)co1

| conformer | shape | relative energy (eV) |
| --- | --- | --- |
| 1 | C2-C3-C4-O5 60°; C3-C4-O5-C6 170°; C4-O5-C6-C7 56°; O5 on C6 axial; C7 on C6 equatorial; C9 on C10 axial; N12 on C11 equatorial; C14 on C15 equatorial | 0.000 |
| 2 | C2-C3-C4-O5 59°; C3-C4-O5-C6 -178°; C4-O5-C6-C7 59°; O5 on C6 axial; C7 on C6 equatorial; C9 on C10 axial; N12 on C11 equatorial; C14 on C15 equatorial | 0.000 |
| 3 | C2-C3-C4-O5 175°; C3-C4-O5-C6 168°; C4-O5-C6-C7 56°; O5 on C6 axial; C7 on C6 equatorial; C9 on C10 axial; N12 on C11 equatorial; C14 on C15 equatorial | 0.005 |
| 4 | C2-C3-C4-O5 -52°; C3-C4-O5-C6 -82°; C4-O5-C6-C7 64°; O5 on C6 axial; C7 on C6 equatorial; C9 on C10 axial; N12 on C11 equatorial; C14 on C15 equatorial | 0.013 |